Conformers (computed, gas phase, atoms numbered as in the SMILES, hydrogens last, ±0.1 kcal/mol)

**COc1cnc(C(=O)O)cn1**

conformer	shape	energy above the lowest (kcal/mol)
1	C1-O2-C3-C4 -179°; N5-C6-C7-O8 180°; C6-C7-O9-H16 0°; hydrogen bond O9-H···N5 2.03 Å	0.00
2	C1-O2-C3-C4 180°; N5-C6-C7-O8 -179°; C6-C7-O9-H16 -180°	2.36
3	C1-O2-C3-C4 180°; N5-C6-C7-O8 0°; C6-C7-O9-H16 180°	3.30
4	C1-O2-C3-C4 1°; N5-C6-C7-O8 179°; C6-C7-O9-H16 180°	6.70
5	C1-O2-C3-C4 0°; N5-C6-C7-O8 -1°; C6-C7-O9-H16 180°	7.61

**CS(=O)(=O)c1ccc(C2CCC2)o1**

conformer	shape	energy above the lowest (kcal/mol)
1	C1-S2-C5-C6 112°; C7-C8-C9-C10 -129°	0.00
2	C1-S2-C5-C6 114°; C7-C8-C9-C10 1°	0.67

**O/C(=C/c1cccc(OCN2CC[C@@H]3NC[C@@H]32)c1)c1ncsn1**

conformer	shape	energy above the lowest (kcal/mol)
1	H24-O1-C2-C3 179°; C2-C3-C4-C5 120°; C7-C8-O9-C10 -171°; C8-O9-C10-N11 91°; O9-C10-N11-C12 69°; hydrogen bond O1-H···N23 2.05 Å	0.00
2	H24-O1-C2-C3 178°; C2-C3-C4-C5 135°; C7-C8-O9-C10 179°; C8-O9-C10-N11 -178°; O9-C10-N11-C12 64°; hydrogen bond O1-H···N23 2.03 Å	2.90
3	H24-O1-C2-C3 -175°; C2-C3-C4-C5 -143°; C7-C8-O9-C10 118°; C8-O9-C10-N11 156°; O9-C10-N11-C12 63°; hydrogen bond O1-H···N20 1.98 Å	4.72
4	H24-O1-C2-C3 180°; C2-C3-C4-C5 -131°; C7-C8-O9-C10 3°; C8-O9-C10-N11 -73°; O9-C10-N11-C12 -68°; hydrogen bond O1-H···N20 2.01 Å	5.11
5	H24-O1-C2-C3 180°; C2-C3-C4-C5 -89°; C7-C8-O9-C10 -9°; C8-O9-C10-N11 -174°; O9-C10-N11-C12 -172°; hydrogen bond O1-H···N23 2.04 Å	5.88